Calculated isomers (gas phase, 298.15 K)

**C14H26N4O2 (±4 kJ/mol)**

isomer	ΔH relative to the lowest isomer listed (kJ/mol)
NC[C@]1(NC(=O)[C@H]2C[C@H]2NO)CC[C@H]2CNCC[C@H]2C1	143.9
O=C(N[C@H]1OCN[C@H]2CNCC[C@@H]12)[C@@H]1CCCNCC1	0.0
CC(=O)[C@H]1CCC[C@H]1N[C@H]1NCCC[C@H]2NCN[C@H]2O1	52.3

**C10H12N2O2 (±1 kJ/mol)**

isomer	ΔH relative to the lowest isomer listed (kJ/mol)
COC(=O)C/N=C\c1ccc(N)cc1	19.2
COC(=O)C/N=C/c1ccc(N)cc1	0.0